**Geometry, computed (isolated molecules, Å, at the energy minimum)**

**CC(C)(C)CNC(=O)CCC(=O)O, C9H17NO3**

Rotational constants (GHz): 1.097, 0.546, 0.440

30
CC(C)(C)CNC(=O)CCC(=O)O C9H17NO3
H -1.659 -0.563 -1.676
H 0.796 -0.324 -2.254
H -1.865 2.321 -2.503
C -0.343 -2.374 1.655
H -1.170 -0.053 1.195
H -0.532 -3.443 1.610
H 1.253 0.041 -0.593
H -0.179 2.561 -2.963
C 1.438 -0.723 2.335
C -0.294 2.271 -0.248
H -1.007 1.066 -3.405
C -0.903 1.820 -2.624
C -0.731 -1.809 0.300
H 1.748 -2.400 1.072
O 2.760 -0.486 2.376
H 2.868 0.430 2.663
C 1.137 -2.141 1.936
H 1.639 1.188 -1.874
N -1.228 -0.549 0.322
H -2.473 0.710 -0.758
C 0.888 0.478 -1.523
H 1.481 -2.772 2.757
O -0.575 -2.458 -0.722
C -1.526 0.181 -0.892
H 0.039 1.855 0.704
H -0.942 -1.941 2.454
C -0.446 1.187 -1.312
O 0.622 0.123 2.613
H 0.445 3.009 -0.562
H -1.239 2.793 -0.084

**CC[C@]1(C(=O)O)CCC[C@@H](Br)N1, C8H14BrNO2**

Rotational constants (GHz): 1.137, 0.525, 0.452

26
CC[C@]1(C(=O)O)CCC[C@@H](Br)N1 C8H14BrNO2
C -0.514 -1.406 0.581
H -0.259 0.243 -2.388
C 2.090 0.413 0.659
C -0.575 -0.583 -1.749
H 3.139 0.481 0.399
N 1.369 -0.135 -0.407
H -0.045 -1.475 -2.089
C -2.076 -0.806 -1.865
H -2.334 -1.080 -2.886
C 1.510 1.720 1.150
O 0.124 -2.546 0.245
H -2.416 -1.607 -1.210
H -1.743 0.913 0.367
H -0.398 2.554 1.693
H 1.788 -0.979 -0.771
C -0.087 -0.250 -0.330
C -0.684 1.062 0.168
H -0.157 -3.216 0.881
H 2.049 2.045 2.037
Br 2.238 -0.827 2.306
O -1.348 -1.355 1.444
H -2.635 0.093 -1.610
H -0.589 1.790 -0.643
H 1.682 2.455 0.358
H -0.149 0.905 2.247
C 0.019 1.587 1.413

**C/N=N/CS, C2H6N2S**

Rotational constants (GHz): 14.268, 1.763, 1.670

11
C/N=N/CS C2H6N2S
H 1.660 1.671 -0.696
H -1.432 2.210 0.161
C 0.621 1.367 -0.597
N 0.586 0.135 0.198
S -0.196 2.704 0.295
H 0.167 1.212 -1.573
N -0.204 -0.690 -0.286
H -0.014 -2.747 -0.163
H -1.307 -2.057 0.808
C -0.274 -1.920 0.495
H 0.390 -1.886 1.357

**C/N=N\CS, C2H6N2S**

Rotational constants (GHz): 8.025, 2.496, 2.189

11
C/N=N\CS C2H6N2S
H -0.485 0.220 -1.249
H 2.411 1.361 -0.263
C 0.149 0.927 -0.716
C -0.762 -1.231 0.679
H -1.036 -1.953 1.440
H 0.157 -1.546 0.186
S 1.852 0.365 -0.959
H -1.565 -1.171 -0.056
N -0.582 0.065 1.358
N -0.164 1.046 0.722
H 0.026 1.917 -1.143

**NC(=O)/C=N/OC(=O)CCO, C5H8N2O4**

Rotational constants (GHz): 4.194, 0.382, 0.356

19
NC(=O)/C=N/OC(=O)CCO C5H8N2O4
C -0.623 -2.223 -0.929
C 0.322 0.703 0.548
O -1.514 -3.970 -2.220
H 0.869 0.342 2.565
C 1.209 0.962 1.734
C 1.212 2.435 2.104
O -0.227 1.530 -0.119
H 2.217 0.634 1.478
N -2.023 -1.843 -2.849
O 0.236 -0.649 0.331
H 0.197 2.755 2.353
H -0.129 -2.937 -0.280
C -1.432 -2.767 -2.065
O 1.759 3.239 1.081
H 1.149 3.188 0.339
N -0.559 -0.961 -0.782
H -2.584 -2.155 -3.619
H -1.915 -0.865 -2.651
H 1.837 2.583 2.982

**NC(=O)/C=N\OC(=O)CCO, C5H8N2O4**

Rotational constants (GHz): 1.866, 0.709, 0.548

19
NC(=O)/C=N\OC(=O)CCO C5H8N2O4
H 2.899 -0.126 -1.044
H -2.106 1.355 -2.244
O 3.772 -0.809 1.172
O -0.035 0.160 1.089
C -1.387 0.177 0.883
C -1.818 0.600 -1.512
H -2.576 -0.184 -1.492
N 2.184 -0.384 -0.389
C -1.708 1.237 -0.139
C 2.601 -0.737 0.842
N 0.361 -0.796 2.055
O -0.541 0.053 -1.834
O -2.168 -0.573 1.382
H -0.939 2.005 -0.149
H -2.665 1.678 0.129
H -0.626 -0.477 -2.628
C 1.574 -1.142 1.870
H 1.958 -1.819 2.622
H 1.217 -0.218 -0.613